Calculated tautomers (gas phase, 298.15 K, machine-learned potential, ±3 kJ/mol)

tautomer A: tautomer B; ΔH (A to B) (kJ/mol); ΔG (A to B) (kJ/mol); B at equilibrium (%)
COC(O)=CS(=O)(=O)NCCc1ccccc1: COC(=O)CS(=O)(=O)NCCc1ccccc1; -68.0; -71.4; >99
COC(O)=CS(=O)(=O)NCCl: COC(=O)CS(=O)(=O)NCCl; -75.3; -76.1; >99
COC(O)=CS(=O)(=O)NCF: COC(=O)CS(=O)(=O)NCF; -75.3; -75.1; >99
COC(O)=CS(=O)(=O)NCN=C(C)O: COC(=O)CS(=O)(=O)NCNC(C)=O; -140.7; -143.2; >99
C=C(O)NCNS(=O)(=O)CC(=O)OC: COC(=O)CS(=O)(=O)NCNC(C)=O; -111.3; -113.2; >99
COC(O)=CS(=O)(=O)NCNC(C)=O: COC(=O)CS(=O)(=O)NCNC(C)=O; -71.6; -71.6; >99
COC(=O)CS(=O)(=O)NCN=C(C)O: COC(=O)CS(=O)(=O)NCNC(C)=O; -64.2; -65.4; >99
COC(O)=CS(=O)(=O)NCO: COC(=O)CS(=O)(=O)NCO; -70.1; -71.0; >99
COC(O)=CS(=O)(=O)NCOC(C)=O: COC(=O)CS(=O)(=O)NCOC(C)=O; -60.5; -63.0; >99
C=C(O)OCNS(=O)(=O)C=C(O)OC: COC(=O)CS(=O)(=O)NCOC(C)=O; -181.8; -185.3; >99
C=C(O)OCNS(=O)(=O)CC(=O)OC: COC(=O)CS(=O)(=O)NCOC(C)=O; -108.3; -113.1; >99